Calculated electron affinities of radicals (gas phase, 298.15 K, ±2 kJ/mol):

radical: anion; electron affinity (kJ/mol)
[CH2]C(=O)Nc1ccnc(Cl)n1: [CH2-]C(=O)Nc1ccnc(Cl)n1; 247.1
CC(=O)[N]c1ccnc(Cl)n1: CC(=O)[N-]c1ccnc(Cl)n1; 351.0